Enthalpies of homolysis, computed (gas phase, 298.15 K, ±0.5 kcal/mol):

Cc1nc(O)co1:

| bond | radicals formed | enthalpy of homolysis (kcal/mol) |
| --- | --- | --- |
| C-C | methyl radical, [CH3] + Oc1co[c]n1 | 113.9 |
| C-O | Cc1n[c]co1 + hydroxyl radical, [OH] | 117.7 |
| C-H | [CH2]c1nc(O)co1 + hydrogen atom, [H] | 88.4 |
| O-H | Cc1nc([O])co1 + hydrogen atom, [H] | 81.8 |
| C-H | Cc1nc(O)[c]o1 + hydrogen atom, [H] | 123.2 |

C1CCC2c3[nH]nnc3C(OCc3nnon3)SC2C1:

| bond | radicals formed | enthalpy of homolysis (kcal/mol) |
| --- | --- | --- |
| C-O | [CH]1SC2CCCCC2c2[nH]nnc21 + [O]Cc1nnon1 | 74.0 |
| C-O | [O]C1SC2CCCCC2c2[nH]nnc21 + [CH2]c1nnon1 | 72.7 |
| C-C | [CH2]OC1SC2CCCCC2c2[nH]nnc21 + [c]1nnon1 | 111.3 |
| C-H | [CH]1CCC2c3[nH]nnc3C(OCc3nnon3)SC2C1 + hydrogen atom, [H] | 99.3 |
| C-H | [CH]1CCC2SC(OCc3nnon3)c3nn[nH]c3C2C1 + hydrogen atom, [H] | 99.4 |
| C-H | [CH]1CCCC2SC(OCc3nnon3)c3nn[nH]c3C12 + hydrogen atom, [H] | 99.5 |
| C-H | C1CCC2SC(OCc3nnon3)c3nn[nH]c3[C]2C1 + hydrogen atom, [H] | 87.8 |
| N-H | C1CCC2C3=C(N=N[N]3)C(OCc3nnon3)SC2C1 + hydrogen atom, [H] | 104.2 |
| C-H | C1CCC2c3[nH]nnc3[C](OCc3nnon3)SC2C1 + hydrogen atom, [H] | 86.8 |
| C-H | [CH](OC1SC2CCCCC2c2[nH]nnc21)c1nnon1 + hydrogen atom, [H] | 87.9 |
| C-H | C1CCC2[C](C1)SC(OCc1nnon1)c1nn[nH]c12 + hydrogen atom, [H] | 92.3 |
| C-H | [CH]1CCCC2c3[nH]nnc3C(OCc3nnon3)SC12 + hydrogen atom, [H] | 100.2 |

OC(S)CBr:

| bond | radicals formed | enthalpy of homolysis (kcal/mol) |
| --- | --- | --- |
| C-O | hydroxyl radical, [OH] + S[CH]CBr | 87.7 |
| C-S | O[CH]CBr + sulfanyl radical, [SH] | 67.6 |
| C-C | O[CH]S + [CH2]Br | 83.6 |
| C-Br | [CH2]C(O)S + bromine atom, [Br] | 69.7 |
| O-H | [O]C(S)CBr + hydrogen atom, [H] | 104.9 |
| C-H | O[C](S)CBr + hydrogen atom, [H] | 88.5 |
| S-H | OC([S])CBr + hydrogen atom, [H] | 88.1 |
| C-H | OC(S)[CH]Br + hydrogen atom, [H] | 99.2 |

N#CCCS(=O)(=O)O:

| bond | radicals formed | enthalpy of homolysis (kcal/mol) |
| --- | --- | --- |
| C-C | [C]#N + [CH2]CS(=O)(=O)O | 119.3 |
| C-C | [CH2]C#N + [CH2]S(=O)(=O)O | 84.9 |
| C-S | [CH2]CC#N + O=[S](=O)O | 78.3 |
| O-S | N#CCC[S](=O)=O + hydroxyl radical, [OH] | 91.9 |
| C-H | N#C[CH]CS(=O)(=O)O + hydrogen atom, [H] | 94.4 |
| C-H | N#CC[CH]S(=O)(=O)O + hydrogen atom, [H] | 102.5 |
| O-H | N#CCCS([O])(=O)=O + hydrogen atom, [H] | 109.9 |

O=C(NC1CCCCCN1)NC12CCSC1Nc1[nH]ccc12:

| bond | radicals formed | enthalpy of homolysis (kcal/mol) |
| --- | --- | --- |
| C-N | O=[C]NC12CCSC1Nc1[nH]ccc12 + [NH]C1CCCCCN1 | 94.5 |
| C-N | [NH]C(=O)NC12CCSC1Nc1[nH]ccc12 + [CH]1CCCCCN1 | 85.4 |
| C-N | O=[C]NC1CCCCCN1 + [NH]C12CCSC1Nc1[nH]ccc12 | 92.2 |
| C-N | [NH]C(=O)NC1CCCCCN1 + c1cc2c([nH]1)NC1SCC[C]21 | 83.6 |
| N-H | O=C([N]C1CCCCCN1)NC12CCSC1Nc1[nH]ccc12 + hydrogen atom, [H] | 104.3 |
| C-H | O=C(N[C]1CCCCCN1)NC12CCSC1Nc1[nH]ccc12 + hydrogen atom, [H] | 90.5 |
| C-H | O=C(NC1[CH]CCCCN1)NC12CCSC1Nc1[nH]ccc12 + hydrogen atom, [H] | 97.4 |
| C-H | O=C(NC1C[CH]CCCN1)NC12CCSC1Nc1[nH]ccc12 + hydrogen atom, [H] | 98.5 |
| C-H | O=C(NC1CC[CH]CCN1)NC12CCSC1Nc1[nH]ccc12 + hydrogen atom, [H] | 97.1 |
| C-H | O=C(NC1CCC[CH]CN1)NC12CCSC1Nc1[nH]ccc12 + hydrogen atom, [H] | 96.6 |
| C-H | O=C(NC1CCCC[CH]N1)NC12CCSC1Nc1[nH]ccc12 + hydrogen atom, [H] | 93.9 |
| N-H | O=C(NC1CCCCC[N]1)NC12CCSC1Nc1[nH]ccc12 + hydrogen atom, [H] | 93.8 |
| N-H | O=C([N]C12CCSC1Nc1[nH]ccc12)NC1CCCCCN1 + hydrogen atom, [H] | 103.4 |
| C-H | O=C(NC1CCCCCN1)NC12[CH]CSC1Nc1[nH]ccc12 + hydrogen atom, [H] | 100.5 |
| C-H | O=C(NC1CCCCCN1)NC12C[CH]SC1Nc1[nH]ccc12 + hydrogen atom, [H] | 93.6 |
| C-H | O=C(NC1CCCCCN1)NC12CCS[C]1Nc1[nH]ccc12 + hydrogen atom, [H] | 94.7 |
| N-H | O=C(NC1CCCCCN1)NC12CCSC1[N]c1[nH]ccc12 + hydrogen atom, [H] | 74.1 |
| N-H | O=C(NC1CCCCCN1)NC12CCSC1NC1=C2C=C[N]1 + hydrogen atom, [H] | 77.3 |
| C-H | O=C(NC1CCCCCN1)NC12CCSC1Nc1[nH][c]cc12 + hydrogen atom, [H] | 117.9 |
| C-H | O=C(NC1CCCCCN1)NC12CCSC1Nc1[nH]c[c]c12 + hydrogen atom, [H] | 117.7 |

Cc1ccc(C=COCCCO)cc1:

| bond | radicals formed | enthalpy of homolysis (kcal/mol) |
| --- | --- | --- |
| C-C | methyl radical, [CH3] + OCCCOC=Cc1cc[c]cc1 | 103.5 |
| C-C | Cc1cc[c]cc1 + [CH]=COCCCO | 117.1 |
| C-O | [CH]=Cc1ccc(C)cc1 + [O]CCCO | 100.4 |
| C-O | Cc1ccc(C=C[O])cc1 + [CH2]CCO | 57.9 |
| C-C | [CH2]OC=Cc1ccc(C)cc1 + [CH2]CO | 89.4 |
| C-C | [CH2]COC=Cc1ccc(C)cc1 + [CH2]O | 88.4 |
| C-O | [CH2]CCOC=Cc1ccc(C)cc1 + hydroxyl radical, [OH] | 95.2 |
| C-H | [CH2]c1ccc(C=COCCCO)cc1 + hydrogen atom, [H] | 88.1 |
| C-H | Cc1[c]cc(C=COCCCO)cc1 + hydrogen atom, [H] | 112.4 |
| C-H | Cc1c[c]c(C=COCCCO)cc1 + hydrogen atom, [H] | 110.9 |
| C-H | Cc1ccc([C]=COCCCO)cc1 + hydrogen atom, [H] | 105.0 |
| C-H | Cc1ccc(C=[C]OCCCO)cc1 + hydrogen atom, [H] | 109.4 |
| C-H | Cc1ccc(C=CO[CH]CCO)cc1 + hydrogen atom, [H] | 96.1 |
| C-H | Cc1ccc(C=COC[CH]CO)cc1 + hydrogen atom, [H] | 100.6 |
| C-H | Cc1ccc(C=COCC[CH]O)cc1 + hydrogen atom, [H] | 93.8 |
| O-H | Cc1ccc(C=COCCC[O])cc1 + hydrogen atom, [H] | 105.4 |